**Conformers, calculated (isolated molecules, atoms numbered as in the SMILES, hydrogens last, machine-learned potential, ±0.4 kJ/mol)**

NC[C@@H]1C=C[C@H]([C@H]2CO2)C=C1

conformer: shape, energy above the lowest (kJ/mol)
1: H12-N1-C2-C3 -58°; N1-C2-C3-C4 63°; C5-C6-C7-C8 93°, 0.00
2: H12-N1-C2-C3 -60°; N1-C2-C3-C4 61°; C5-C6-C7-C8 -26°, 2.11
3: H12-N1-C2-C3 -60°; N1-C2-C3-C4 61°; C5-C6-C7-C8 -144°, 2.39
4: H12-N1-C2-C3 66°; N1-C2-C3-C4 65°; C5-C6-C7-C8 95°, 4.19
5: H12-N1-C2-C3 77°; N1-C2-C3-C4 -61°; C5-C6-C7-C8 90°, 5.39

CS(=O)(=O)CC(=O)c1cccc(CN)c1

1: C1-S2-C5-C6 -63°; S2-C5-C6-O7 85°; C5-C6-C8-C9 -167°; C11-C12-C13-N14 -45°; C12-C13-N14-H26 -67°, 0.00
2: C1-S2-C5-C6 -61°; S2-C5-C6-O7 87°; C5-C6-C8-C9 -167°; C11-C12-C13-N14 -104°; C12-C13-N14-H26 56°, 0.27
3: C1-S2-C5-C6 65°; S2-C5-C6-O7 -83°; C5-C6-C8-C9 164°; C11-C12-C13-N14 -42°; C12-C13-N14-H26 173°, 0.70
4: C1-S2-C5-C6 -64°; S2-C5-C6-O7 84°; C5-C6-C8-C9 15°; C11-C12-C13-N14 -46°; C12-C13-N14-H26 -66°, 1.02
5: C1-S2-C5-C6 -61°; S2-C5-C6-O7 85°; C5-C6-C8-C9 17°; C11-C12-C13-N14 -90°; C12-C13-N14-H26 -59°, 2.78